Computed electron affinities of radicals (gas phase, 298.15 K, machine-learned potential, ±0.5 kcal/mol):

radical,anion,electron affinity (kcal/mol)
C=C[N]C(=S)NP(C)C,C=C[N-]C(=S)NP(C)C,68.0
C=CNC(=S)[N]P(C)C,C=CNC(=S)[N-]P(C)C,63.2
CSCC=C[CH]C#N,CSCC=C[CH-]C#N,44.0